A distorted molecule, calculated positions (Å) and forces (eV/Å, ±0.009). Atoms in the order of the SMILES, hydrogens last

## C=CC[C@@H](N)c1ccc(N)cc1

Energy above the relaxed shape: 5.30 eV

atom x y z Fx Fy Fz
C1 -3.51 -2.31 0.88 3.67 0.16 2.11
C2 -2.97 -1.29 0.16 -7.12 -2.17 0.16
C3 -1.63 -1.18 -0.15 2.75 1.75 3.14
C4 -1.15 0.26 0.38 -2.18 -2.74 -0.92
N5 -1.31 0.29 1.80 2.39 3.40 0.50
C6 0.18 0.57 -0.02 6.98 0.13 -1.95
C7 0.62 1.29 -1.18 -7.70 1.14 1.29
C8 1.77 1.64 -1.70 7.67 -2.36 0.75
C9 2.91 0.96 -1.04 -1.60 0.37 0.59
N10 4.30 1.13 -1.30 -11.58 4.66 -13.10
C11 2.51 0.11 0.07 11.44 1.25 -1.07
C12 1.37 -0.05 0.58 -9.97 -1.52 3.23
H13 -2.70 -2.93 1.49 -2.01 0.82 -1.32
H14 -4.51 -2.33 1.27 -0.49 -0.18 -0.40
H15 -3.82 -0.78 -0.38 1.38 0.47 0.32
H16 -1.48 -1.22 -1.15 0.97 -0.28 -3.17
H17 -1.17 -1.98 0.43 0.90 -0.04 -0.34
H18 -1.78 0.86 -0.24 -1.00 1.21 -0.07
H19 -2.16 -0.07 2.20 -0.65 0.32 -0.12
H20 -1.02 1.31 2.05 -1.31 -2.81 0.25
H21 -0.15 1.88 -1.70 -0.38 -0.67 0.30
H22 1.97 2.21 -2.59 -0.46 0.39 -0.15
H23 4.46 1.95 -1.93 0.30 -1.44 1.35
H24 4.79 0.94 -0.68 9.67 -3.24 11.65
H25 3.57 -0.22 0.78 -3.15 0.45 -2.18
H26 1.02 -0.72 1.43 1.47 0.93 -0.83